# Reaction thermochemistry, computed (gas phase, 298.15 K, ±0.03 eV)

reaction: type | heat of reaction (eV)
CSCOC(=O)CF + O (water) → CSCO + O=C(O)CF: hydrolysis of the C(=O)-O bond | 0.093
CSCOC(=O)CF + OO (hydrogen peroxide) → CS(=O)COC(=O)CF + O (water): oxidation of the sulfur atom with hydrogen peroxide | -2.119
CSCOC(=O)CF + ClCl (chlorine) → CSC(Cl)OC(=O)CF + Cl (hydrogen chloride): chlorination of a saturated carbon | -1.172
CSCOC(=O)CF + ClCl (chlorine) → CSCOC(=O)C(F)Cl + Cl (hydrogen chloride): chlorination of a saturated carbon | -1.143
CSc1cccnc1O + ClCl (chlorine) → Oc1ncccc1SCCl + Cl (hydrogen chloride): chlorination of a saturated carbon | -1.188
CSc1cccnc1O + OO (hydrogen peroxide) → CS(=O)c1cccnc1O + O (water): oxidation of the sulfur atom with hydrogen peroxide | -2.244
CSc1cccnc1O + ClCl (chlorine) → CSc1cc(Cl)cnc1O + Cl (hydrogen chloride): chlorination of the aromatic ring | -1.198
CSc1cccnc1O + ClCl (chlorine) → CSc1ccc(Cl)nc1O + Cl (hydrogen chloride): chlorination of the aromatic ring | -1.309
Oc1cocc1Br + O[N+](=O)[O-] (nitric acid) → O=[N+]([O-])c1occ(Br)c1O + O (water): nitration of the aromatic ring with nitric acid | -1.276
Oc1cocc1Br + ClCl (chlorine) → Oc1c(Br)coc1Cl + Cl (hydrogen chloride): chlorination of the aromatic ring | -1.105
Oc1cocc1Br + ClCl (chlorine) → Oc1coc(Cl)c1Br + Cl (hydrogen chloride): chlorination of the aromatic ring | -1.134
Oc1cocc1Br + Cl (hydrogen chloride) → Oc1cocc1Cl + Br (hydrogen bromide): exchange of bromine for chlorine | 0.077
Nc1cscc1C=O + OO (hydrogen peroxide) → Nc1cscc1C(=O)O + O (water): oxidation of the C(=O)-H group with hydrogen peroxide | -3.773
Nc1cscc1C=O + CN (methylamine) → CN=Cc1cscc1N + O (water): imine formation with methylamine | -0.230
Nc1cscc1C=O + ClCl (chlorine) → Nc1csc(Cl)c1C=O + Cl (hydrogen chloride): chlorination of the aromatic ring | -1.066
Nc1cscc1C=O + CO (methanol) → COC(O)c1cscc1N: addition of methanol to the carbonyl group | -0.319